**Calculated reaction enthalpies from bond strengths (isolated molecules, 298.15 K, bond dissociation enthalpies in kJ/mol, ±2 kJ/mol)**

C=CCC(=O)OC=C + F -> C=CF + C=CCC(=O)O
Broken: C-O in C=CCC(=O)OC=C 421.8, F-H in F 570.3
Formed: C-F in C=CF 519.4, O-H in C=CCC(=O)O 459.4
ΔH = 992.1 - 978.8 = 13.3 kJ/mol